Computed geometry (gas phase, Å, at the energy minimum):

[SiH3][C@@H]1CC[C@H]1c1ccccc1, C10H14Si:

25
[SiH3][C@@H]1CC[C@H]1c1ccccc1 C10H14Si
C 0.444 -1.404 1.621
C 1.833 -0.795 1.898
C 1.546 0.252 0.786
H 3.514 -0.411 -0.973
C -0.793 -0.179 -0.366
H 2.036 -0.419 2.898
C -1.608 0.696 0.355
C -1.173 -0.520 -1.664
C 0.465 -0.731 0.228
H -3.386 1.892 0.369
Si 2.913 0.793 -0.359
H 2.631 -1.479 1.608
C -2.335 -0.005 -2.229
H 3.969 1.525 0.373
H 2.391 1.662 -1.434
H -2.610 -0.280 -3.238
H -0.316 -0.947 2.254
H -4.039 1.270 -1.937
C -2.769 1.214 -0.205
H 0.933 -1.410 -0.489
H -0.551 -1.196 -2.237
H 1.040 1.116 1.224
H 0.334 -2.486 1.653
H -1.333 0.979 1.364
C -3.137 0.865 -1.501

Rotational constants (GHz): 1.751, 0.563, 0.503

c1coc(-c2ccno2)c1, C7H5NO2:

15
c1coc(-c2ccno2)c1 C7H5NO2
H 1.247 -2.051 0.618
O 0.862 0.579 1.735
C 0.101 0.692 0.633
H -1.190 -1.590 -2.924
H 0.400 -3.393 -1.626
C 0.035 -0.459 -0.227
C -0.638 -1.523 -2.005
C 0.039 2.565 1.735
C -0.455 1.931 0.568
H -1.107 2.320 -0.191
C 0.158 -2.388 -1.331
C 0.601 -1.694 -0.163
O -0.728 -0.337 -1.347
N 0.818 1.784 2.437
H -0.144 3.565 2.090

Rotational constants (GHz): 4.779, 0.880, 0.743

COC(=O)n1nnnc1Cl, C3H3ClN4O2:

13
COC(=O)n1nnnc1Cl C3H3ClN4O2
Cl 1.029 2.645 1.651
N 0.250 -0.812 2.926
H -1.371 -0.061 -2.532
N 0.654 0.480 3.134
O -0.389 -0.856 -0.882
C 0.021 0.284 -0.368
C -0.609 -0.801 -2.303
C 0.622 1.044 1.961
N -0.015 -1.034 1.697
H 0.316 -0.546 -2.811
O 0.222 1.316 -0.934
N 0.210 0.137 1.034
H -0.940 -1.796 -2.573

Rotational constants (GHz): 1.938, 0.951, 0.640